Computed tautomeric equilibria (isolated molecules, 298.15 K, machine-learned potential, ±0.5 kcal/mol)

tautomer A,tautomer B,ΔH (A to B) (kcal/mol),ΔG (A to B) (kcal/mol),B at equilibrium (%)
COC(=O)C(C)c1ccccc1,COC(O)=C(C)c1ccccc1,24.5,24.1,<1
CC(=O)NC1CC(OC(C)=O)OC1=O,CC(=O)OC1CC(N=C(C)O)=C(O)O1,34.8,35.3,<1
CC(=O)NC1CC(OC(C)=O)OC1=O,C=C(O)OC1CC(NC(C)=O)C(=O)O1,25.2,25.9,<1
CC(=O)NC1CC(OC(C)=O)OC1=O,C=C(O)NC1=C(O)OC(OC(=C)O)C1,74.6,75.4,<1
CC(=O)NC1CC(OC(C)=O)OC1=O,C=C(O)OC1CC(N=C(C)O)C(=O)O1,37.6,38.8,<1
NCc1nnnn1C(N)=O,N=C(O)n1nnnc1CN,16.0,16.5,<1
CCc1cccc(C(C)=O)c1C,C=C(O)c1cccc(CC)c1C,11.4,11.7,<1
N#CCNC(=O)OCC(=O)O,N#CCNC(=O)OC=C(O)O,27.2,26.0,<1
N#CCNC(=O)OCC(=O)O,N#CCN=C(O)OCC(=O)O,17.4,17.6,<1
N#CCNC(=O)OCC(=O)O,N#CCN=C(O)OC=C(O)O,41.3,42.0,<1
CS(=O)CC=NO,CS(=O)CCN=O,15.8,15.2,<1
CCC=CC(=O)CC(C)=O,CC=CC=C(O)CC(C)=O,5.6,6.1,<1
CCC=CC(=O)CC(C)=O,CCC=CC(O)=CC(C)=O,-4.0,-3.3,>99
CCC=CC(=O)CC(C)=O,C=C(O)CC(=O)C=CCC,10.9,11.9,<1
CCC=CC(=O)CC(C)=O,C=C(O)C=C(O)C=CCC,14.2,15.1,<1
O=C(O)C=C(O)CCl,O=C(O)CC(O)=CCl,9.4,8.5,<1
O=C(O)C=C(O)CCl,O=C(C=C(O)O)CCl,6.5,6.5,<1
O=C(O)C=C(O)CCl,OC(O)=CC(O)=CCl,24.9,24.6,<1
O=C(O)C=C(O)CCl,O=C(O)CC(=O)CCl,2.2,1.2,12